Electron affinities of radicals (calculated, gas phase, 298.15 K, ±0.7 kcal/mol):

{"radical": "CN(c1ncno1)C1CC(C([O])c2ccncn2)N1", "anion": "CN(c1ncno1)C1CC(C([O-])c2ccncn2)N1", "electron_affinity_kcal_per_mol": 71.6}
{"radical": "CN(c1ncno1)C1CC(C(O)c2ccncn2)[N]1", "anion": "CN(c1ncno1)C1CC(C(O)c2ccncn2)[N-]1", "electron_affinity_kcal_per_mol": 53.2}